Calculated reaction enthalpies from bond strengths (isolated molecules, 298.15 K, bond dissociation enthalpies in kJ/mol, ±2 kJ/mol)

NC(=O)N1CC(S)CC1=O + O -> NC(=O)O + O=C1CC(S)CN1: ΔH 19.3 kJ/mol
  broken: C-N in NC(=O)N1CC(S)CC1=O 433.6, O-H in O 496.4
  formed: C-O in NC(=O)O 457.1, N-H in O=C1CC(S)CN1 453.6

C=CCP(C)(C)=O + CCl -> C + C=CCP(C)(=O)CCl: ΔH -5.9 kJ/mol
  broken: H-C in C=CCP(C)(C)=O 430.7, C-Cl in CCl 349.7
  formed: H-C in C 438.0, C-Cl in C=CCP(C)(=O)CCl 348.3

C=CC=C(C=O)[Si](C)(C)C + F -> O=CF + C=CC=C[Si](C)(C)C: ΔH 14.3 kJ/mol
  broken: C-C in C=CC=C(C=O)[Si](C)(C)C 376.4, F-H in F 570.3
  formed: C-F in O=CF 504.0, C-H in C=CC=C[Si](C)(C)C 428.4

CS(=O)(=O)c1ccc2ccccc2c1 + N -> CS(=O)(=O)c1ccc2cccc(N)c2c1 + [H][H]: ΔH 47.5 kJ/mol
  broken: C-H in CS(=O)(=O)c1ccc2ccccc2c1 474.9, N-H in N 448.6
  formed: C-N in CS(=O)(=O)c1ccc2cccc(N)c2c1 440.6, H-H in [H][H] 435.4